**Reaction thermochemistry (computed, isolated molecules, 298.15 K, ±0.6 kcal/mol)**

| reaction | type | reaction enthalpy (kcal/mol) | ΔG (kcal/mol) | log10 K |
| --- | --- | --- | --- | --- |
| NC1CCCC(Cl)O1 + ClCl (chlorine) → NC1CCC(Cl)C(Cl)O1 + Cl (hydrogen chloride) | chlorination of a saturated carbon | -25.5 | -25.3 | 18.6 |
| NC1CCCC(Cl)O1 → NC1CCC=CO1 + Cl (hydrogen chloride) | loss of hydrogen chloride | 15.4 | 4.2 | -3.1 |
| NC1CCCC(Cl)O1 + ClCl (chlorine) → NC1OC(Cl)CCC1Cl + Cl (hydrogen chloride) | chlorination of a saturated carbon | -30.6 | -29.8 | 21.8 |
| NC1CCCC(Cl)O1 + O (water) → NC1CCCC(O)O1 + Cl (hydrogen chloride) | exchange of chlorine for hydroxyl | 1.5 | 2.1 | -1.5 |
| NC1CCCC(O)O1 → NC1CCC=CO1 + O (water) | loss of water | 13.8 | 2.1 | -1.6 |
| NC1CCCC(O)O1 → NC1CCCC(=O)O1 + [H][H] (hydrogen) | loss of hydrogen from the alcohol | 8.1 | -1.4 | 1.0 |
| NC1CCCC(O)O1 + ClCl (chlorine) → NC1CCCC(O)(Cl)O1 + Cl (hydrogen chloride) | chlorination of a saturated carbon | -36.6 | -35.8 | 26.3 |
| NC1CCCC(O)O1 + ClCl (chlorine) → NC1OC(O)CCC1Cl + Cl (hydrogen chloride) | chlorination of a saturated carbon | -29.5 | -28.8 | 21.1 |